# Computed enthalpies of isomers of C5H10F2O3 (gas phase, 298.15 K, machine-learned potential, ±0.8 kJ/mol)

isomer: ΔH relative to the lowest isomer listed (kJ/mol)
OCC[C@@H](O)[C@H](O)C(F)F: 0
OCC[C@@H](O)[C@@H](O)C(F)F: 3